Calculated enthalpies of homolysis (isolated molecules, 298.15 K, some bonds left out, ±0.02 eV):

C=CC(SC=CO)c1ccncc1

bond	radicals formed	enthalpy of homolysis (eV)
C-C	vinyl radical ([CH]=C) + OC=CS[CH]c1ccncc1	3.678
C-S	C=C[CH]c1ccncc1 + OC=C[S]	1.675
C-S	C=CC([S])c1ccncc1 + [CH]=CO	3.971
C-O	[CH]=CSC(C=C)c1ccncc1 + hydroxyl radical ([OH])	4.886
C-C	C=C[CH]SC=CO + [c]1ccncc1	3.672
C-H	[CH]=CC(SC=CO)c1ccncc1 + hydrogen atom ([H])	4.848
C-H	C=[C]C(SC=CO)c1ccncc1 + hydrogen atom ([H])	4.662
C-H	C=C[C](SC=CO)c1ccncc1 + hydrogen atom ([H])	3.442
C-H	C=CC(S[C]=CO)c1ccncc1 + hydrogen atom ([H])	4.610
C-H	C=CC(SC=[C]O)c1ccncc1 + hydrogen atom ([H])	4.841
O-H	C=CC(SC=C[O])c1ccncc1 + hydrogen atom ([H])	3.468
C-H	C=CC(SC=CO)c1[c]cncc1 + hydrogen atom ([H])	4.911
C-H	C=CC(SC=CO)c1c[c]ncc1 + hydrogen atom ([H])	4.665

CC(=O)ONCO

bond	radicals formed	enthalpy of homolysis (eV)
C-C	methyl radical ([CH3]) + O=[C]ONCO	4.101
C-O	acetyl radical (C[C]=O) + [O]NCO	3.048
N-O	CC([O])=O + [NH]CO	2.485
C-N	CC(=O)O[NH] + [CH2]O	3.329
C-O	[CH2]NOC(C)=O + hydroxyl radical ([OH])	4.115
C-H	[CH2]C(=O)ONCO + hydrogen atom ([H])	4.285
N-H	CC(=O)O[N]CO + hydrogen atom ([H])	3.941
O-H	CC(=O)ONC[O] + hydrogen atom ([H])	4.625

O=C(O)CC(=O)OO

bond	radicals formed	enthalpy of homolysis (eV)
C-O	O=[C]CC(=O)OO + hydroxyl radical ([OH])	4.746
C-C	O=[C]O + [CH2]C(=O)OO	3.693
C-O	O=[C]CC(=O)O + [O]O	3.543
O-O	[O]C(=O)CC(=O)O + hydroxyl radical ([OH])	2.014
O-H	[O]C(=O)CC(=O)OO + hydrogen atom ([H])	4.835
C-H	O=C(O)[CH]C(=O)OO + hydrogen atom ([H])	4.096
O-H	[O]OC(=O)CC(=O)O + hydrogen atom ([H])	4.174

O=CC1CCOC1

bond	radicals formed	enthalpy of homolysis (eV)
C-C	formyl radical ([CH]=O) + [CH]1CCOC1	3.516
C-H	O=[C]C1CCOC1 + hydrogen atom ([H])	3.881
C-H	O=C[C]1CCOC1 + hydrogen atom ([H])	3.796
C-H	O=CC1[CH]COC1 + hydrogen atom ([H])	4.250
C-H	O=CC1C[CH]OC1 + hydrogen atom ([H])	4.080
C-H	O=CC1[CH]OCC1 + hydrogen atom ([H])	4.006

CN(C)c1nc(Cl)cc(C=O)n1

bond	radicals formed	enthalpy of homolysis (eV)
C-N	methyl radical ([CH3]) + C[N]c1nc(Cl)cc(C=O)n1	3.662
C-N	C[N]C + O=Cc1cc(Cl)n[c]n1	4.595
C-Cl	CN(C)c1n[c]cc(C=O)n1 + chlorine atom ([Cl])	3.997
C-C	CN(C)c1n[c]cc(Cl)n1 + formyl radical ([CH]=O)	3.968
C-H	[CH2]N(C)c1nc(Cl)cc(C=O)n1 + hydrogen atom ([H])	3.969
C-H	CN(C)c1nc(Cl)[c]c(C=O)n1 + hydrogen atom ([H])	5.159
C-H	CN(C)c1nc(Cl)cc([C]=O)n1 + hydrogen atom ([H])	4.052

C=C(C)COC=O

bond	radicals formed	enthalpy of homolysis (eV)
C-C	C=[C]COC=O + methyl radical ([CH3])	4.401
C-C	C=[C]C + [CH2]OC=O	4.243
C-O	[CH2]C(=C)C + [O]C=O	3.385
C-O	C=C(C)C[O] + formyl radical ([CH]=O)	4.325
C-H	[CH]=C(C)COC=O + hydrogen atom ([H])	4.878
C-H	[CH2]C(=C)COC=O + hydrogen atom ([H])	3.878
C-H	C=C(C)[CH]OC=O + hydrogen atom ([H])	3.714
C-H	C=C(C)CO[C]=O + hydrogen atom ([H])	4.285